Geometry (calculated, isolated molecules, Å, at the energy minimum)

32
C11H18O2Si
C -0.995 -0.370 -2.160
C -0.965 -2.256 -0.132
H 0.895 3.212 0.223
C -0.023 -4.365 -2.926
H -1.520 2.574 -1.728
H -0.866 -4.199 -3.598
H 2.991 1.587 1.695
O -0.899 2.365 0.772
H 2.958 2.505 3.197
H 0.892 1.440 0.278
H 0.945 0.241 2.516
H 0.636 3.274 2.675
H -1.544 -0.672 1.161
H -3.173 1.948 -0.072
H -0.519 1.105 2.998
C 0.522 2.345 0.776
H 0.185 -5.427 -2.859
C 1.041 2.375 2.201
C 0.568 1.156 2.979
C -1.302 -0.944 0.141
H -0.992 0.356 -2.964
Si -1.770 1.795 -0.492
O -0.330 -3.944 -1.610
H -0.409 -1.959 -3.475
C -0.644 -2.635 -1.439
C 2.561 2.464 2.184
H 0.928 1.187 4.007
H -0.943 -3.008 0.644
H 2.904 3.350 1.650
C -1.327 0.035 -0.868
H 0.856 -3.845 -3.311
C -0.659 -1.690 -2.460

Structure: COc1ccc([SiH2]OCC(C)C)cc1

28
C10H14O3Si
H 1.011 -3.986 -1.021
H -1.935 -3.326 0.416
Si -1.355 -1.094 -1.932
C -1.606 1.553 -0.924
O 1.382 -2.630 0.571
H -1.808 3.571 -0.195
H 1.893 1.608 0.700
H -1.296 -1.709 0.752
H -2.826 -0.998 -2.077
H 1.120 -0.397 -0.451
C -0.790 0.416 -1.023
H 0.020 -3.563 1.894
C 0.139 -3.269 0.855
O -0.911 -2.464 -1.141
C 0.915 1.609 0.245
H 1.752 -4.725 0.500
H -2.597 1.544 -1.362
H 2.486 3.825 0.784
C -1.089 -2.656 0.244
H -0.743 -1.241 -3.263
C -1.180 2.695 -0.271
H 1.817 3.201 2.313
C 1.148 -3.948 0.050
O 0.418 3.886 0.940
H 1.775 4.944 1.969
C 0.087 2.727 0.316
C 1.701 3.954 1.532
C 0.471 0.470 -0.423

Structure: COc1ccc([SiH2]OC[C@H]2CO2)cc1

31
C11H16O3Si
C 0.446 -1.260 0.224
H -0.687 -3.076 0.139
H 1.469 0.280 3.055
O -0.897 -3.492 2.824
H -2.317 -4.032 1.410
H -1.973 -5.181 2.722
C 0.994 -0.446 2.408
O 0.034 0.794 -2.325
H -0.121 3.905 -1.759
H 2.509 0.782 -1.042
C -0.635 2.957 -1.586
C -0.192 1.947 -2.622
C -0.277 -2.475 2.171
H -0.894 3.077 -4.311
C -1.532 -4.473 2.028
C -0.406 2.486 -0.167
H -0.834 1.491 -0.031
C 0.336 -1.518 2.984
H 0.286 -1.642 4.056
C -0.051 2.445 -4.035
H 0.472 -1.169 -0.854
C -0.223 -2.347 0.786
C 1.065 -0.289 1.013
H 0.039 1.608 -4.719
H -0.896 3.167 0.529
H -1.700 3.145 -1.756
H -0.814 -4.988 1.388
H 0.848 3.060 -4.096
O 0.977 2.487 0.134
H 3.029 1.596 1.166
Si 1.943 1.162 0.267

Structure: COc1ccc([SiH2]OCCC(C)=O)cc1

26
C9H13ClO2Si
O -2.226 0.942 -2.914
C 1.580 -2.635 2.614
H -4.080 0.561 -3.576
H -0.877 0.102 1.356
C 0.894 1.471 -1.180
Si 1.904 1.098 1.458
C -0.642 0.491 0.373
H 1.734 -1.608 0.743
H 1.901 -2.513 3.644
H 0.126 1.802 -3.168
C 2.169 -1.553 1.745
C -3.524 0.444 -2.652
H 3.246 -1.734 1.666
H -2.596 0.034 -0.372
H 1.868 -3.616 2.248
C -1.627 0.444 -0.611
H -4.011 1.013 -1.859
H 1.615 2.141 2.454
Cl -0.203 -2.581 2.615
H 1.873 1.866 -1.422
H 3.213 1.361 0.817
C -1.341 0.929 -1.885
C -0.074 1.440 -2.169
H -3.493 -0.611 -2.377
C 0.632 1.005 0.117
O 1.940 -0.293 2.335

Structure: COc1ccc([SiH2]OCCCl)cc1